**Geometry (computed, gas phase, Å, at the energy minimum)**

24
C13H9ClO
H -1.4452 -4.6718 1.9454
C -1.9812 -1.7927 0.4500
O -0.6851 -2.7535 2.0017
C 1.9789 0.8648 -1.9692
C 0.1985 2.5636 -0.6850
C -2.3527 -3.1644 0.5692
C 0.5520 1.3615 -0.0748
H -2.3937 -1.0458 -0.2047
C 0.7502 0.2010 2.2578
H 1.7302 -0.4216 -0.2789
C 1.6119 2.0710 -2.5525
H 2.6704 0.2106 -2.4795
H -3.1163 -3.6889 0.0242
C 0.7233 2.9276 -1.9201
H 0.4496 3.8615 -2.3880
H -0.4955 3.2284 -0.1868
C -0.9669 -1.5924 1.3394
Cl 2.2760 2.5104 -4.0917
H 1.5762 0.2068 2.9428
C 1.4469 0.5179 -0.7347
C -1.5381 -3.6902 1.5193
C -0.2055 -0.4349 1.6481
H -0.7547 1.7276 1.6165
C -0.0292 1.0037 1.2513
SMILES: Clc1ccc([C@@H]2C=C2c2ccco2)cc1

17
C8H5F3S
S -0.7272 -2.1921 1.3411
F 2.8759 2.1231 0.5607
H -3.5347 -0.1184 0.4927
C -2.5711 -0.5889 0.6111
C -1.3712 -0.1050 0.0227
C -0.2821 -0.8756 0.3297
F 2.2733 2.6853 -1.4306
H 1.4103 -0.6287 -2.5605
C 1.1257 -0.7072 -0.1050
C 1.8940 2.0215 -0.3378
H -1.3115 0.7810 -0.5918
F 0.8249 2.6446 0.1663
H 1.8432 -1.3318 0.4173
C 1.4269 -0.3140 -1.5343
C -2.3717 -1.7165 1.3544
H -3.0964 -2.2869 1.9094
C 1.5915 0.6096 -0.6454
SMILES: FC(F)(F)C1=C[C@@H]1c1cccs1

10
C4H2BrF3
F -1.1996 -1.3635 0.3743
H -1.2883 1.9100 -0.7342
C 0.3960 0.3621 0.1823
C 0.3081 0.3592 -1.2974
Br 1.0165 -0.3602 -2.8277
F 0.7712 -1.7341 1.1670
F -0.5617 -0.3876 2.1885
C -0.1572 -0.7881 0.9747
H 1.2308 0.8349 0.6914
C -0.5159 1.1672 -0.7189
SMILES: FC(F)(F)[C@@H]1C=C1Br